Interaction energies (computed, gas phase, molecules kept rigid in the shapes that they have in contact, zero with the same shapes far apart, from a machine-learned potential, ±0.4 kJ/mol):

N#CCC1C=C1 and acetamide (CC(N)=O), N···N:

distance (Å)	interaction energy (kJ/mol)
2.75	-24.1
2.95	-34.1
3.15	-36.5
3.35	-35.1
3.55	-31.8
3.85	-26.1
4.15	-20.8
4.65	-14.0
5.15	-9.5
6.15	-4.6
7.15	-2.6
9.15	-1.0

OC/C=N/O and dimethylamine (CNC), H···N:

distance (Å)	interaction energy (kJ/mol)
1.38	-14.1
1.58	-43.0
1.78	-49.1
1.98	-45.8
2.18	-39.3
2.48	-29.2
2.78	-21.0
3.28	-12.1
3.78	-7.3
4.78	-3.0
5.78	-1.4
7.78	-0.5

C=C[C@@H](S)C=O and hydrogen chloride (Cl), O···Cl:

distance (Å)	interaction energy (kJ/mol)
2.72	-7.3
2.92	-22.7
3.12	-26.1
3.32	-24.2
3.52	-20.7
3.82	-15.3
4.12	-10.9
4.62	-6.3
5.12	-3.8
6.12	-1.6
7.12	-0.8
9.12	-0.3

C/N=C/CS and acetone (CC(C)=O), S···C:

distance (Å)	interaction energy (kJ/mol)
3.04	-11.6
3.24	-19.8
3.44	-21.7
3.64	-20.6
3.84	-18.3
4.14	-14.5
4.44	-11.2
4.94	-7.2
5.44	-4.7
6.44	-2.2
7.44	-1.2
9.44	-0.5

hydroxide ([OH-]) and methyl formate (COC=O), O···H:

distance (Å)	interaction energy (kJ/mol)
1.44	-96.6
1.64	-119.9
1.84	-125.4
2.04	-122.0
2.24	-114.4
2.54	-100.2
2.84	-86.0
3.34	-66.1
3.84	-51.5
4.84	-33.5
5.84	-23.5
7.84	-12.8

O=CCCCO and benzonitrile (N#Cc1ccccc1), H···N:

distance (Å)	interaction energy (kJ/mol)
1.59	-16.6
1.79	-36.9
1.99	-41.3
2.19	-39.0
2.39	-34.2
2.69	-26.5
2.99	-20.0
3.49	-12.5
3.99	-7.9
4.99	-3.4
5.99	-1.6
7.99	-0.5